**Computed binding of pairs of molecules (gas phase, best geometry found, against the relaxed molecules far apart, from a machine-learned potential, ±0.4 kJ/mol)**

| pair | interaction energy (kJ/mol) |
| --- | --- |
| C[SiH2]O with CNC(C)=O (N-methylacetamide) | -42 |
| NN1CC1 with C=C (ethylene) | -13 |
| CC(C)/C=C/Cl with S (hydrogen sulfide) | -13 |